Relaxed molecules, calculated positions (Å). Atoms in the order of the SMILES, hydrogens last

atom x y z
C1 -1.123 -0.846 -1.241
O2 -0.875 -1.055 0.140
C3 -0.541 0.133 0.801
C4 0.919 0.504 0.607
N5 1.823 -0.270 0.173
S6 1.278 2.163 1.089
H7 -1.980 -0.182 -1.378
H8 -0.255 -0.417 -1.744
H9 -1.349 -1.816 -1.673
H10 -0.716 -0.024 1.865
H11 -1.177 0.964 0.474
H12 1.400 -1.178 -0.029
H13 2.597 2.024 0.916

Bonds of each atom but hydrogen, with their lengths:
C1: O2 1.419, H7 1.093, H8 1.091, H9 1.086
O2: C1 1.419, C3 1.400
C3: O2 1.400, C4 1.519, H10 1.090, H11 1.096
C4: C3 1.519, N5 1.267, S6 1.765
N5: C4 1.267, H12 1.022
S6: C4 1.765, H13 1.338

Double bond: C4=N5

SMILES: COCC(=N)S

atom x y z
C1 -2.332 0.885 0.683
O2 -1.432 1.102 -0.395
C3 -1.135 0.028 -1.188
Cl4 -2.721 -0.526 -2.047
C5 -0.604 -1.212 -0.478
C6 0.572 -0.931 0.423
C7 0.462 -1.145 1.796
C8 1.534 -0.899 2.648
C9 2.736 -0.433 2.133
C10 2.861 -0.227 0.762
C11 1.790 -0.477 -0.086
O12 -0.247 0.409 -2.139
C13 -0.527 1.643 -2.798
H14 -1.898 0.221 1.428
H15 -3.273 0.478 0.317
H16 -2.499 1.861 1.125
H17 -0.338 -1.916 -1.265
H18 -1.415 -1.660 0.093
H19 -0.468 -1.521 2.205
H20 1.429 -1.074 3.710
H21 3.571 -0.237 2.790
H22 3.798 0.125 0.352
H23 1.892 -0.316 -1.149
H24 -0.373 2.482 -2.124
H25 -1.550 1.646 -3.170
H26 0.169 1.693 -3.627

Bonds of each atom but hydrogen, with their lengths:
C1: O2 1.421, H14 1.088, H15 1.089, H16 1.084
O2: C1 1.421, C3 1.368
C3: O2 1.368, Cl4 1.887, C5 1.524, O12 1.356
Cl4: C3 1.887
C5: C3 1.524, C6 1.508, H17 1.089, H18 1.088
C6: C5 1.508, C7 1.394, C11 1.396
C7: C6 1.394, C8 1.391, H19 1.083
C8: C7 1.391, C9 1.388, H20 1.081
C9: C8 1.388, C10 1.392, H21 1.080
C10: C9 1.392, C11 1.389, H22 1.082
C11: C6 1.396, C10 1.389, H23 1.080
O12: C3 1.356, C13 1.427
C13: O12 1.427, H24 1.087, H25 1.089, H26 1.084

Aromatic bonds: C6:C7, C6:C11, C7:C8, C8:C9, C9:C10, C10:C11

SMILES: COC(Cl)(Cc1ccccc1)OC

atom x y z
C1 0.274 -1.791 -0.569
C2 0.703 -0.598 -0.140
C3 2.138 -0.175 -0.282
C4 -0.211 0.347 0.543
C5 0.271 0.924 1.845
C6 -1.407 0.699 0.051
C7 -1.954 0.270 -1.261
F8 -2.901 -0.704 -1.099
F9 -2.594 1.322 -1.846
H10 -0.749 -2.107 -0.426
H11 0.953 -2.479 -1.054
H12 2.611 -0.055 0.694
H13 2.213 0.784 -0.795
H14 2.703 -0.916 -0.843
H15 -0.510 1.509 2.323
H16 1.134 1.572 1.685
H17 0.583 0.130 2.525
H18 -2.046 1.374 0.607
H19 -1.209 -0.105 -1.955

Bonds of each atom but hydrogen, with their lengths:
C1: C2 1.338, H10 1.080, H11 1.081
C2: C1 1.338, C3 1.503, C4 1.482
C3: C2 1.503, H12 1.091, H13 1.090, H14 1.088
C4: C2 1.482, C5 1.503, C6 1.340
C5: C4 1.503, H15 1.087, H16 1.091, H17 1.091
C6: C4 1.340, C7 1.485, H18 1.083
C7: C6 1.485, F8 1.368, F9 1.363, H19 1.085
F8: C7 1.368
F9: C7 1.363

Double bonds: C1=C2, C4=C6

SMILES: C=C(C)/C(C)=C\C(F)F

atom x y z
F1 0.179 3.557 1.704
C2 -1.105 3.606 1.384
F3 -1.822 3.427 2.481
F4 -1.369 4.810 0.905
O5 -1.428 2.721 0.398
C6 -1.250 1.378 0.617
N7 -0.812 0.911 1.691
C8 -0.676 -0.517 1.819
O9 -0.973 -1.281 0.669
C10 0.006 -1.403 -0.284
C11 -0.255 -2.328 -1.293
C12 0.671 -2.519 -2.307
C13 1.859 -1.793 -2.325
C14 2.107 -0.871 -1.318
C15 1.184 -0.663 -0.294
H16 -1.544 0.833 -0.272
H17 0.337 -0.729 2.162
H18 -1.380 -0.848 2.579
H19 -1.179 -2.887 -1.258
H20 0.464 -3.241 -3.086
H21 2.579 -1.943 -3.116
H22 3.021 -0.295 -1.325
H23 1.388 0.077 0.466

Bonds of each atom but hydrogen, with their lengths:
F1: C2 1.324
C2: F1 1.324, F3 1.323, F4 1.322, O5 1.364
F3: C2 1.323
F4: C2 1.322
O5: C2 1.364, C6 1.372
C6: O5 1.372, N7 1.250, H16 1.083
N7: C6 1.250, C8 1.440
C8: N7 1.440, O9 1.412, H17 1.090, H18 1.088
O9: C8 1.412, C10 1.372
C10: O9 1.372, C11 1.393, C15 1.391
C11: C10 1.393, C12 1.386, H19 1.081
C12: C11 1.386, C13 1.392, H20 1.082
C13: C12 1.392, C14 1.388, H21 1.080
C14: C13 1.388, C15 1.394, H22 1.080
C15: C10 1.391, C14 1.394, H23 1.080

Double bond: C6=N7
Aromatic bonds: C10:C11, C10:C15, C11:C12, C12:C13, C13:C14, C14:C15

SMILES: FC(F)(F)O/C=N/COc1ccccc1

atom x y z
C1 0.980 -2.656 0.492
C2 1.102 -1.326 0.403
C3 0.537 -0.455 1.487
O4 -0.265 0.615 0.951
C5 -1.449 0.228 0.437
C6 -2.239 1.063 -0.238
C7 -1.878 2.482 -0.505
F8 -0.654 2.611 -1.047
F9 -2.744 3.033 -1.363
F10 -1.883 3.238 0.600
B11 1.840 -0.668 -0.822
O12 1.746 0.651 -1.133
O13 2.608 -1.474 -1.606
H14 1.414 -3.301 -0.258
H15 0.459 -3.129 1.318
H16 -0.061 -1.033 2.196
H17 1.325 0.059 2.035
H18 -1.734 -0.804 0.606
H19 -3.191 0.723 -0.607
H20 1.104 1.132 -0.601
H21 2.982 -0.988 -2.344

Bonds of each atom but hydrogen, with their lengths:
C1: C2 1.339, H14 1.080, H15 1.085
C2: C1 1.339, C3 1.501, B11 1.574
C3: C2 1.501, O4 1.441, H16 1.093, H17 1.089
O4: C3 1.441, C5 1.348
C5: O4 1.348, C6 1.333, H18 1.084
C6: C5 1.333, C7 1.488, H19 1.076
C7: C6 1.488, F8 1.345, F9 1.338, F10 1.339
F8: C7 1.345
F9: C7 1.338
F10: C7 1.339
B11: C2 1.574, O12 1.358, O13 1.362
O12: B11 1.358, H20 0.963
O13: B11 1.362, H21 0.960

Double bonds: C1=C2, C5=C6

SMILES: C=C(CO/C=C\C(F)(F)F)B(O)O

atom x y z
C1 4.277 1.477 -2.937
C2 3.325 1.146 -2.275
C3 2.190 0.755 -1.496
C4 2.170 0.968 -0.115
C5 1.068 0.586 0.635
C6 -0.039 -0.013 0.028
C7 -1.211 -0.417 0.830
C8 -2.510 -0.293 0.337
C9 -3.578 -0.691 1.131
N10 -3.448 -1.191 2.362
C11 -2.202 -1.307 2.829
C12 -1.069 -0.940 2.115
C13 -0.014 -0.220 -1.353
C14 1.086 0.156 -2.108
H15 5.114 1.769 -3.523
H16 3.017 1.439 0.362
H17 1.056 0.775 1.699
H18 -2.693 0.127 -0.641
H19 -4.591 -0.596 0.761
H20 -2.104 -1.720 3.824
H21 -0.090 -1.084 2.548
H22 -0.852 -0.703 -1.837
H23 1.102 -0.018 -3.175

Bonds of each atom but hydrogen, with their lengths:
C1: C2 1.206, H15 1.063
C2: C1 1.206, C3 1.431
C3: C2 1.431, C4 1.397, C14 1.397
C4: C3 1.397, C5 1.387, H16 1.080
C5: C4 1.387, C6 1.397, H17 1.081
C6: C5 1.397, C7 1.476, C13 1.397
C7: C6 1.476, C8 1.395, C12 1.395
C8: C7 1.395, C9 1.389, H18 1.080
C9: C8 1.389, N10 1.335, H19 1.083
N10: C9 1.335, C11 1.336
C11: N10 1.336, C12 1.389, H20 1.082
C12: C7 1.395, C11 1.389, H21 1.080
C13: C6 1.397, C14 1.386, H22 1.082
C14: C3 1.397, C13 1.386, H23 1.081

Triple bond: C1#C2
Aromatic bonds: C3:C4, C3:C14, C4:C5, C5:C6, C6:C13, C7:C8, C7:C12, C8:C9, C9:N10, N10:C11, C11:C12, C13:C14

SMILES: C#Cc1ccc(-c2ccncc2)cc1